**Enthalpies of isomers, calculated (isolated molecules, 298.15 K)**

C7H14N2O (±1.9 kJ/mol)

isomer: enthalpy above the lowest of these (kJ/mol)
C=CCNC(=O)NCCC: 0.0
CC(C)(C)[C@@](O)(C#N)CN: 9.3
CC(C)(C)C[C@@](N)(O)C#N: 18.2

C13H17N3O2 (±1.2 kJ/mol)

C=C[C@@H](N/C=C\c1ccc([N+](=O)[O-])cc1)N(C)C: 0.0
C=C[C@@H](N/C=C/c1ccc([N+](=O)[O-])cc1)N(C)C: 0.1

C16H27N5O3 (±1.4 kJ/mol)

CCONC[C@@H](c1ccccc1)N1C[C@@H](CO)[C@@]1(NN)NC(C)=O: 0.0
CCONC[C@@H](c1ccccc1)N1C[C@@H](CO)[C@]1(NN)NC(C)=O: 5.0
CCONC[C@@H](c1ccccc1)N1C[C@H](CO)[C@]1(NN)NC(C)=O: 10.7
CCONC[C@@H](c1ccccc1)N1C[C@H](CO)[C@@]1(NN)NC(C)=O: 12.3

C9H12O2S (±2 kJ/mol)

C=C[C@@H](CC(C)=O)S/C=C/C=O: 0.0
C=C/C=C/S[C@@H](C=C)OC(C)=O: 4.7
C=C[C@@H](S/C=C\C1CC1)C(=O)O: 21.6
C=C/C=C/S[C@@H](C=C)C(=O)OC: 23.9
C=CC(C=C)S/C=C\OC(C)=O: 24.2
C=C[C@@H](C#CC)OC(=O)CSC: 77.7
C#CC[C@@H](C=C)OC(=O)CSC: 78.6
C#CC[C@@H]1C[C@@H]1/C=C/S(C)(=O)=O: 198.0

C8H9Cl (±0.8 kJ/mol)

ClC[C@H]1[C@@H]2C=CC=C[C@@H]21: 0.0
ClC[C@@H]1[C@@H]2C=CC=C[C@@H]21: 1.1

C14H15NO2 (±1.1 kJ/mol)

C=CC[C@@H]1C[C@H]1/C=C/c1ccc([N+](=O)[O-])cc1: 0.0
C=CC[C@@H]1C[C@H]1/C=C\c1ccc([N+](=O)[O-])cc1: 4.8
C=CC[C@@H]1C[C@@H]1/C=C/c1ccc([N+](=O)[O-])cc1: 6.2
C=CC[C@@H]1C[C@@H]1/C=C\c1ccc([N+](=O)[O-])cc1: 13.2